**Vibrations, computed (isolated molecules, harmonic)**

O=CC/C=N/CBr, C4H6BrNO

Harmonic vibrations (cm^-1): 32, 78, 88, 134, 254, 309, 351, 513, 642, 704, 740, 890, 930, 962, 1031, 1087, 1131, 1214, 1237, 1281, 1332, 1402, 1420, 1446, 1501, 1718, 1781, 2946, 3027, 3050, 3055, 3095, 3166
Zero-point energy: 60.8 kcal/mol
Entropy at 298.15 K (vibrations below 60 cm^-1 counted as 60): 385.8 J/(mol K)
Rotational constants (GHz): 8.220, 0.511, 0.495

O[C@H](S)[C@H](O)CC1CC1, C6H12O2S

Harmonic vibrations (cm^-1): 69, 82, 100, 172, 210, 260, 281, 283, 342, 350, 395, 442, 456, 503, 674, 706, 788, 820, 843, 866, 911, 943, 965, 1009, 1040, 1057, 1081, 1094, 1121, 1141, 1150, 1206, 1216, 1226, 1262, 1288, 1326, 1351, 1361, 1402, 1432, 1439, 1475, 1491, 1520, 2694, 3036, 3064, 3077, 3092, 3140, 3145, 3149, 3227, 3241, 3792, 3833
Zero-point energy: 111.0 kcal/mol
Entropy at 298.15 K (vibrations below 60 cm^-1 counted as 60): 417.0 J/(mol K)
Rotational constants (GHz): 2.399, 0.781, 0.694

O[C@@H](CC1CC1)[C@H](O)S, C6H12O2S

Harmonic vibrations (cm^-1): 67, 85, 112, 177, 199, 209, 264, 316, 335, 386, 405, 444, 516, 538, 610, 738, 785, 802, 840, 846, 894, 934, 956, 1017, 1053, 1084, 1086, 1104, 1126, 1142, 1152, 1205, 1228, 1250, 1254, 1280, 1302, 1341, 1376, 1433, 1435, 1451, 1476, 1494, 1522, 2721, 3023, 3061, 3079, 3126, 3143, 3146, 3150, 3230, 3242, 3751, 3766
Zero-point energy: 111.1 kcal/mol
Entropy at 298.15 K (vibrations below 60 cm^-1 counted as 60): 415.7 J/(mol K)
Rotational constants (GHz): 2.019, 0.899, 0.778

O=C1C[C@H](Br)CCN1C1CC1, C8H12BrNO

Harmonic vibrations (cm^-1): 45, 71, 94, 134, 182, 237, 288, 321, 346, 418, 461, 492, 531, 558, 628, 699, 736, 778, 835, 861, 904, 923, 947, 977, 1015, 1056, 1057, 1063, 1076, 1117, 1128, 1176, 1182, 1198, 1202, 1224, 1265, 1284, 1289, 1337, 1348, 1384, 1392, 1405, 1457, 1467, 1470, 1482, 1514, 1531, 1740, 3024, 3033, 3037, 3097, 3110, 3125, 3139, 3140, 3147, 3163, 3236, 3258
Zero-point energy: 121.3 kcal/mol
Entropy at 298.15 K (vibrations below 60 cm^-1 counted as 60): 430.6 J/(mol K)
Rotational constants (GHz): 1.671, 0.460, 0.429

O/C=C\S, C2H4OS

Harmonic vibrations (cm^-1): 203, 236, 398, 630, 644, 737, 813, 934, 968, 1092, 1222, 1366, 1389, 1671, 2672, 3208, 3231, 3680
Zero-point energy: 35.9 kcal/mol
Entropy at 298.15 K (vibrations below 60 cm^-1 counted as 60): 294.7 J/(mol K)
Rotational constants (GHz): 14.962, 3.907, 3.163

C#CC(=C=O)C[S@](C)=O, C6H6O2S

Harmonic vibrations (cm^-1): 41, 79, 103, 130, 190, 225, 261, 292, 338, 424, 459, 478, 541, 561, 654, 662, 691, 702, 751, 865, 952, 977, 1099, 1133, 1251, 1262, 1333, 1365, 1448, 1454, 1473, 2154, 2193, 3046, 3070, 3137, 3153, 3162, 3463
Zero-point energy: 65.2 kcal/mol
Entropy at 298.15 K (vibrations below 60 cm^-1 counted as 60): 415.0 J/(mol K)
Rotational constants (GHz): 1.832, 1.191, 0.852